Bond lengths and angles (computed, isolated molecules, atoms numbered as in the SMILES, hydrogens last)

N#CCC(=O)O/N=C\c1ccc([N+](=O)[O-])cc1

bond: length (Å)
N1#C2: 1.155
C2-C3: 1.459
C3-C4: 1.521
C4=O5: 1.189
C4-O6: 1.360
O6-N7: 1.417
N7=C8: 1.280
C8-C9: 1.470
C9:C10: 1.400
C10:C11: 1.388
C11:C12: 1.385
C12-N13: 1.471
N13=O14: 1.222
N13-O15: 1.221
C12:C16: 1.386
C16:C17: 1.385
C17:C9: 1.401

angle: value (degrees)
N1-C2-C3: 179.5
C2-C3-C4: 114.9
C3-C4-O5: 123.2
C3-C4-O6: 110.0
O5-C4-O6: 126.8
C4-O6-N7: 111.7
O6-N7-C8: 111.2
N7-C8-C9: 133.6
C8-C9-C10: 125.3
C8-C9-C17: 115.5
C10-C9-C17: 119.2
C9-C10-C11: 120.1
C10-C11-C12: 119.0
C11-C12-N13: 118.9

N#CC/C=N/OC(=O)CC(=O)O

bond: length (Å)
N1#C2: 1.155
C2-C3: 1.463
C3-C4: 1.500
C4=N5: 1.269
N5-O6: 1.400
O6-C7: 1.378
C7=O8: 1.192
C7-C9: 1.507
C9-C10: 1.509
C10=O11: 1.202
C10-O12: 1.338

angle: value (degrees)
N1-C2-C3: 178.3
C2-C3-C4: 112.8
C3-C4-N5: 119.0
C4-N5-O6: 110.3
N5-O6-C7: 112.9
O6-C7-O8: 117.3
O6-C7-C9: 117.4
O8-C7-C9: 125.2
C7-C9-C10: 113.6
C9-C10-O11: 124.8
C9-C10-O12: 110.7
O11-C10-O12: 124.5

N#CC/C=N\OC(=O)CC(=O)O

bond: length (Å)
N1#C2: 1.155
C2-C3: 1.461
C3-C4: 1.503
C4=N5: 1.273
N5-O6: 1.409
O6-C7: 1.373
C7=O8: 1.192
C7-C9: 1.505
C9-C10: 1.506
C10=O11: 1.200
C10-O12: 1.343

angle: value (degrees)
N1-C2-C3: 178.6
C2-C3-C4: 111.6
C3-C4-N5: 124.6
C4-N5-O6: 109.5
N5-O6-C7: 113.5
O6-C7-O8: 117.5
O6-C7-C9: 117.5
O8-C7-C9: 124.9
C7-C9-C10: 111.6
C9-C10-O11: 125.4
C9-C10-O12: 110.9
O11-C10-O12: 123.7

N#CC/C=N/OC(=O)CC(N)=O

bond: length (Å)
N1#C2: 1.155
C2-C3: 1.464
C3-C4: 1.499
C4=N5: 1.271
N5-O6: 1.414
O6-C7: 1.366
C7=O8: 1.197
C7-C9: 1.505
C9-C10: 1.526
C10-N11: 1.349
C10=O12: 1.215

angle: value (degrees)
N1-C2-C3: 178.7
C2-C3-C4: 111.1
C3-C4-N5: 117.3
C4-N5-O6: 108.6
N5-O6-C7: 112.3
O6-C7-O8: 124.4
O6-C7-C9: 108.6
O8-C7-C9: 127.0
C7-C9-C10: 116.9
C9-C10-N11: 116.4
C9-C10-O12: 119.5
N11-C10-O12: 124.0

N#CC/C=N\OC(=O)C[C@@H]1CO1

bond: length (Å)
N1#C2: 1.155
C2-C3: 1.461
C3-C4: 1.503
C4=N5: 1.274
N5-O6: 1.409
O6-C7: 1.379
C7=O8: 1.194
C7-C9: 1.503
C9-C10: 1.501
C10-C11: 1.457
C11-O12: 1.433
O12-C10: 1.426

angle: value (degrees)
N1-C2-C3: 178.7
C2-C3-C4: 111.6
C3-C4-N5: 124.6
C4-N5-O6: 109.4
N5-O6-C7: 113.8
O6-C7-O8: 116.6
O6-C7-C9: 117.8
O8-C7-C9: 125.5
C7-C9-C10: 110.4
C9-C10-C11: 120.9
C9-C10-O12: 114.7
C11-C10-O12: 59.6
C10-C11-O12: 59.1
C11-O12-C10: 61.3

N#CC/C=N/OC(=O)CCl

bond: length (Å)
N1#C2: 1.155
C2-C3: 1.464
C3-C4: 1.499
C4=N5: 1.271
N5-O6: 1.411
O6-C7: 1.364
C7=O8: 1.191
C7-C9: 1.510
C9-Cl10: 1.776

angle: value (degrees)
N1-C2-C3: 178.8
C2-C3-C4: 111.3
C3-C4-N5: 117.2
C4-N5-O6: 108.7
N5-O6-C7: 112.2
O6-C7-O8: 125.9
O6-C7-C9: 109.5
O8-C7-C9: 124.6
C7-C9-Cl10: 112.0